Computed geometry and vibrations (isolated molecules, Å, at the energy minimum):

**C#C/C=C/OCOc1ccccc1, C11H10O2**

Vibrational wavenumbers, cm⁻¹: 27, 48, 88, 120, 143, 172, 247, 251, 332, 372, 419, 466, 487, 511, 536, 580, 595, 620, 665, 682, 702, 766, 796, 824, 837, 908, 956, 977, 980, 999, 1017, 1046, 1054, 1091, 1105, 1164, 1171, 1196, 1212, 1263, 1312, 1326, 1354, 1358, 1361, 1448, 1493, 1520, 1535, 1640, 1652, 1678, 2162, 3068, 3133, 3186, 3193, 3206, 3208, 3213, 3220, 3224, 3465
Zero-point energy: 113.5 kcal/mol
Entropy at 298.15 K (vibrations below 60 cm^-1 counted as 60): 450.5 J/(mol K)
Rotational constants (GHz): 1.769, 0.377, 0.351

23
C11H10O2
C 2.446 4.404 -1.456
C 1.913 3.321 -1.479
C 1.311 2.031 -1.495
C -0.010 1.903 -1.680
O -0.722 0.750 -1.745
C 0.010 -0.452 -1.788
O 0.658 -0.756 -0.591
C -0.110 -1.186 0.464
C 0.602 -1.686 1.551
C -0.080 -2.148 2.666
C -1.473 -2.118 2.702
C -2.171 -1.615 1.614
C -1.499 -1.137 0.489
H 2.907 5.360 -1.433
H 1.946 1.175 -1.323
H -0.654 2.762 -1.798
H 0.795 -0.379 -2.538
H -0.716 -1.221 -2.045
H 1.681 -1.706 1.501
H 0.477 -2.535 3.507
H -2.003 -2.479 3.571
H -3.250 -1.576 1.635
H -2.057 -0.713 -0.331

**C#C/C=C\OCc1ccc(N)cc1, C11H11NO**

Vibrational wavenumbers, cm⁻¹: 12, 18, 53, 104, 131, 194, 277, 285, 298, 316, 336, 399, 414, 433, 497, 554, 580, 600, 617, 650, 651, 723, 732, 755, 782, 831, 844, 855, 914, 925, 951, 977, 1016, 1033, 1059, 1099, 1141, 1144, 1197, 1244, 1256, 1301, 1311, 1346, 1358, 1396, 1437, 1474, 1508, 1561, 1635, 1658, 1676, 1688, 2158, 3031, 3109, 3166, 3168, 3173, 3183, 3191, 3210, 3466, 3570, 3673
Zero-point energy: 120.6 kcal/mol
Entropy at 298.15 K (vibrations below 60 cm^-1 counted as 60): 463.2 J/(mol K)
Rotational constants (GHz): 1.800, 0.364, 0.336

24
C11H11NO
C -3.353 2.027 3.265
C -2.615 1.088 3.085
C -1.740 -0.016 2.902
C -1.509 -0.594 1.714
O -2.117 -0.184 0.584
C -1.658 -0.836 -0.603
C -0.233 -0.497 -0.935
C 0.192 0.832 -0.947
C 1.501 1.156 -1.261
C 2.426 0.155 -1.578
N 3.727 0.488 -1.955
C 2.005 -1.174 -1.566
C 0.691 -1.490 -1.241
H -4.005 2.850 3.417
H -1.230 -0.419 3.763
H -0.821 -1.426 1.623
H -1.775 -1.918 -0.500
H -2.340 -0.492 -1.377
H -0.508 1.616 -0.690
H 1.816 2.192 -1.266
H 4.404 -0.240 -1.805
H 4.051 1.370 -1.595
H 2.708 -1.960 -1.807
H 0.385 -2.529 -1.227

**C#CC/C=C\OCC, C7H10O**

Vibrational wavenumbers, cm⁻¹: 28, 40, 80, 133, 169, 249, 284, 322, 404, 427, 553, 640, 647, 655, 743, 824, 899, 930, 934, 977, 1020, 1097, 1159, 1160, 1189, 1243, 1281, 1310, 1327, 1397, 1422, 1452, 1479, 1493, 1510, 1532, 1726, 2176, 3014, 3038, 3053, 3056, 3100, 3134, 3140, 3157, 3209, 3466
Zero-point energy: 94.7 kcal/mol
Entropy at 298.15 K (vibrations below 60 cm^-1 counted as 60): 404.5 J/(mol K)
Rotational constants (GHz): 5.517, 0.777, 0.728

18
C7H10O
C -1.964 -3.465 -1.500
C -1.475 -2.745 -0.665
C -0.860 -1.880 0.342
C 0.577 -1.576 0.026
C 1.093 -0.349 0.053
O 0.359 0.740 0.404
C 0.962 1.983 0.059
C 0.081 3.088 0.584
H -2.397 -4.094 -2.236
H -0.935 -2.372 1.314
H -1.419 -0.948 0.415
H 1.232 -2.395 -0.232
H 2.135 -0.161 -0.180
H 1.065 2.046 -1.028
H 1.961 2.034 0.501
H -0.017 3.013 1.665
H 0.513 4.057 0.339
H -0.910 3.026 0.140